# Conformers of CC(=O)c1cnc(F)cn1, computed (gas phase, atoms numbered as in the SMILES, hydrogens last, from a machine-learned potential, ±0.4 kJ/mol)

conformer  shape              energy above the lowest (kJ/mol)
1          C1-C2-C4-C5 -180°  0.0
2          C1-C2-C4-C5 1°     19.9